## Interaction energies, computed (gas phase, molecules kept rigid in the shapes that they have in contact, zero with the same shapes far apart, ±0.1 kcal/mol)

### Cc1ccccc1 and CP, C···P

| distance (Å) | energy (kcal/mol) |
| --- | --- |
| 3.26 | -1.7 |
| 3.46 | -3.2 |
| 3.66 | -3.5 |
| 3.86 | -3.3 |
| 4.06 | -2.9 |
| 4.36 | -2.2 |
| 4.66 | -1.7 |
| 5.16 | -1.0 |
| 5.66 | -0.6 |
| 6.66 | -0.2 |
| 7.66 | -0.1 |
| 9.66 | 0.0 |

### C=CC/C=C/Cl and c1ccncc1, Cl···C

| distance (Å) | energy (kcal/mol) |
| --- | --- |
| 3.28 | -2.6 |
| 3.48 | -4.3 |
| 3.68 | -4.7 |
| 3.88 | -4.5 |
| 4.08 | -4.0 |
| 4.38 | -3.2 |
| 4.68 | -2.5 |
| 5.18 | -1.6 |
| 5.68 | -1.0 |
| 6.68 | -0.5 |
| 7.68 | -0.2 |
| 9.68 | -0.1 |

### CO[C@@H](Cl)CO and Oc1ccccc1, O···H

| distance (Å) | energy (kcal/mol) |
| --- | --- |
| 1.43 | -3.5 |
| 1.63 | -9.2 |
| 1.83 | -10.5 |
| 2.03 | -9.8 |
| 2.23 | -8.4 |
| 2.53 | -6.1 |
| 2.83 | -4.1 |
| 3.33 | -1.9 |
| 3.83 | -0.8 |
| 4.83 | -0.1 |
| 5.83 | 0.1 |
| 7.83 | 0.0 |

### O=[N+]([O-])[C@@H](F)Cl and Br, Cl···Br

| distance (Å) | energy (kcal/mol) |
| --- | --- |
| 3.76 | -2.4 |
| 3.96 | -3.4 |
| 4.16 | -3.7 |
| 4.36 | -3.5 |
| 4.56 | -3.1 |
| 4.86 | -2.5 |
| 5.16 | -1.9 |
| 5.66 | -1.1 |
| 6.16 | -0.7 |
| 7.16 | -0.3 |
| 8.16 | -0.1 |
| 10.16 | -0.1 |

### Fc1ccccc1 and CC(C)C, C···C

| distance (Å) | energy (kcal/mol) |
| --- | --- |
| 3.30 | -1.2 |
| 3.50 | -2.6 |
| 3.70 | -2.9 |
| 3.90 | -2.7 |
| 4.10 | -2.4 |
| 4.40 | -1.8 |
| 4.70 | -1.3 |
| 5.20 | -0.8 |
| 5.70 | -0.4 |
| 6.70 | -0.2 |
| 7.70 | -0.1 |
| 9.70 | 0.0 |

### FC(F)/C=C/S and c1ccoc1, S···O

| distance (Å) | energy (kcal/mol) |
| --- | --- |
| 3.25 | -2.1 |
| 3.45 | -4.1 |
| 3.65 | -4.5 |
| 3.85 | -4.3 |
| 4.05 | -3.7 |
| 4.35 | -2.9 |
| 4.65 | -2.2 |
| 5.15 | -1.4 |
| 5.65 | -0.9 |
| 6.65 | -0.4 |
| 7.65 | -0.2 |
| 9.65 | -0.1 |